Calculated effects of one substituent (gas phase, 298.15 K, from a machine-learned potential, ±0.5 kcal/mol)

Bond dissociation enthalpy:

{"substituent": "hydroxy", "molecule": "CC(C)(C)c1ccnc(O)c1", "product": "CC(C)(C)c1[c]cnc(O)c1 + [H]", "bond_dissociation_enthalpy_kcal_per_mol": 113.6}
{"substituent": "cyano", "molecule": "CC(C)(C)c1ccnc(C#N)c1", "product": "CC(C)(C)c1[c]cnc(C#N)c1 + [H]", "bond_dissociation_enthalpy_kcal_per_mol": 112.7}
{"substituent": "acetyl", "molecule": "CC(=O)c1cc(C(C)(C)C)ccn1", "product": "CC(=O)c1cc(C(C)(C)C)[c]cn1 + [H]", "bond_dissociation_enthalpy_kcal_per_mol": 112.4}
{"substituent": "acetamido", "molecule": "CC(=O)Nc1cc(C(C)(C)C)ccn1", "product": "CC(=O)Nc1cc(C(C)(C)C)[c]cn1 + [H]", "bond_dissociation_enthalpy_kcal_per_mol": 113.2}
{"substituent": "formyl", "molecule": "CC(C)(C)c1ccnc(C=O)c1", "product": "CC(C)(C)c1[c]cnc(C=O)c1 + [H]", "bond_dissociation_enthalpy_kcal_per_mol": 112.4}
{"substituent": "mercapto", "molecule": "CC(C)(C)c1ccnc(S)c1", "product": "CC(C)(C)c1[c]cnc(S)c1 + [H]", "bond_dissociation_enthalpy_kcal_per_mol": 113.0}
{"substituent": "nitro", "molecule": "CC(C)(C)c1ccnc([N+](=O)[O-])c1", "product": "CC(C)(C)c1[c]cnc([N+](=O)[O-])c1 + [H]", "bond_dissociation_enthalpy_kcal_per_mol": 113.1}
{"substituent": "amino", "molecule": "CC(C)(C)c1ccnc(N)c1", "product": "CC(C)(C)c1[c]cnc(N)c1 + [H]", "bond_dissociation_enthalpy_kcal_per_mol": 113.4}
{"substituent": "bromo", "molecule": "CC(C)(C)c1ccnc(Br)c1", "product": "CC(C)(C)c1[c]cnc(Br)c1 + [H]", "bond_dissociation_enthalpy_kcal_per_mol": 112.9}
{"substituent": "methylsulfonyl", "molecule": "CC(C)(C)c1ccnc(S(C)(=O)=O)c1", "product": "CC(C)(C)c1[c]cnc(S(C)(=O)=O)c1 + [H]", "bond_dissociation_enthalpy_kcal_per_mol": 112.8}
{"substituent": "chloro", "molecule": "CC(C)(C)c1ccnc(Cl)c1", "product": "CC(C)(C)c1[c]cnc(Cl)c1 + [H]", "bond_dissociation_enthalpy_kcal_per_mol": 113.1}
{"substituent": "tert-butyl", "molecule": "CC(C)(C)c1ccnc(C(C)(C)C)c1", "product": "CC(C)(C)c1[c]cnc(C(C)(C)C)c1 + [H]", "bond_dissociation_enthalpy_kcal_per_mol": 112.4}
{"substituent": "phenyl", "molecule": "CC(C)(C)c1ccnc(-c2ccccc2)c1", "product": "CC(C)(C)c1[c]cnc(-c2ccccc2)c1 + [H]", "bond_dissociation_enthalpy_kcal_per_mol": 112.5}
{"substituent": "dimethylamino", "molecule": "CN(C)c1cc(C(C)(C)C)ccn1", "product": "CN(C)c1cc(C(C)(C)C)[c]cn1 + [H]", "bond_dissociation_enthalpy_kcal_per_mol": 113.4}
{"substituent": "H", "molecule": "CC(C)(C)c1ccncc1", "product": "CC(C)(C)c1[c]cncc1 + [H]", "bond_dissociation_enthalpy_kcal_per_mol": 112.0}
{"substituent": "methoxycarbonyl", "molecule": "COC(=O)c1cc(C(C)(C)C)ccn1", "product": "COC(=O)c1cc(C(C)(C)C)[c]cn1 + [H]", "bond_dissociation_enthalpy_kcal_per_mol": 112.4}
{"substituent": "methoxy", "molecule": "COc1cc(C(C)(C)C)ccn1", "product": "COc1cc(C(C)(C)C)[c]cn1 + [H]", "bond_dissociation_enthalpy_kcal_per_mol": 113.4}
{"substituent": "fluoro", "molecule": "CC(C)(C)c1ccnc(F)c1", "product": "CC(C)(C)c1[c]cnc(F)c1 + [H]", "bond_dissociation_enthalpy_kcal_per_mol": 113.6}
{"substituent": "methylthio", "molecule": "CSc1cc(C(C)(C)C)ccn1", "product": "CSc1cc(C(C)(C)C)[c]cn1 + [H]", "bond_dissociation_enthalpy_kcal_per_mol": 112.9}
{"substituent": "carbamoyl", "molecule": "CC(C)(C)c1ccnc(C(N)=O)c1", "product": "CC(C)(C)c1[c]cnc(C(N)=O)c1 + [H]", "bond_dissociation_enthalpy_kcal_per_mol": 112.7}

{"substituent": "peroxycarboxy", "molecule": "O=C(CCC(F)(F)F)OO", "product": "[CH2]C(=O)OO + [CH2]C(F)(F)F", "bond_dissociation_enthalpy_kcal_per_mol": 88.4}
{"substituent": "methylsulfonyloxy", "molecule": "CS(=O)(=O)OCCC(F)(F)F", "product": "[CH2]OS(C)(=O)=O + [CH2]C(F)(F)F", "bond_dissociation_enthalpy_kcal_per_mol": 91.9}
{"substituent": "H", "molecule": "CCC(F)(F)F", "product": "[CH3] + [CH2]C(F)(F)F", "bond_dissociation_enthalpy_kcal_per_mol": 93.9}
{"substituent": "carboxymethyl", "molecule": "O=C(O)CCCC(F)(F)F", "product": "[CH2]CC(=O)O + [CH2]C(F)(F)F", "bond_dissociation_enthalpy_kcal_per_mol": 93.0}
{"substituent": "methoxymethyl", "molecule": "COCCCC(F)(F)F", "product": "[CH2]COC + [CH2]C(F)(F)F", "bond_dissociation_enthalpy_kcal_per_mol": 94.3}
{"substituent": "nitrooxy", "molecule": "O=[N+]([O-])OCCC(F)(F)F", "product": "[CH2]O[N+](=O)[O-] + [CH2]C(F)(F)F", "bond_dissociation_enthalpy_kcal_per_mol": 91.1}
{"substituent": "nitroamino", "molecule": "O=[N+]([O-])NCCC(F)(F)F", "product": "[CH2]N[N+](=O)[O-] + [CH2]C(F)(F)F", "bond_dissociation_enthalpy_kcal_per_mol": 86.5}
{"substituent": "isopropyl", "molecule": "CC(C)CCC(F)(F)F", "product": "[CH2]C(C)C + [CH2]C(F)(F)F", "bond_dissociation_enthalpy_kcal_per_mol": 93.0}
{"substituent": "methyl", "molecule": "CCCC(F)(F)F", "product": "[CH2]C + [CH2]C(F)(F)F", "bond_dissociation_enthalpy_kcal_per_mol": 92.8}
{"substituent": "aminomethyl", "molecule": "NCCCC(F)(F)F", "product": "[CH2]CN + [CH2]C(F)(F)F", "bond_dissociation_enthalpy_kcal_per_mol": 93.8}
{"substituent": "nitrosooxy", "molecule": "O=NOCCC(F)(F)F", "product": "[CH2]ON=O + [CH2]C(F)(F)F", "bond_dissociation_enthalpy_kcal_per_mol": 89.4}
{"substituent": "2-oxopropyl", "molecule": "CC(=O)CCCC(F)(F)F", "product": "[CH2]CC(C)=O + [CH2]C(F)(F)F", "bond_dissociation_enthalpy_kcal_per_mol": 93.2}
{"substituent": "propargyl", "molecule": "C#CCCCC(F)(F)F", "product": "C#CC[CH2] + [CH2]C(F)(F)F", "bond_dissociation_enthalpy_kcal_per_mol": 94.0}
{"substituent": "4-pyridyl", "molecule": "FC(F)(F)CCc1ccncc1", "product": "[CH2]C(F)(F)F + [CH2]c1ccncc1", "bond_dissociation_enthalpy_kcal_per_mol": 81.4}
{"substituent": "chloro", "molecule": "FC(F)(F)CCCl", "product": "[CH2]C(F)(F)F + [CH2]Cl", "bond_dissociation_enthalpy_kcal_per_mol": 90.3}
{"substituent": "allyl", "molecule": "C=CCCCC(F)(F)F", "product": "[CH2]CC=C + [CH2]C(F)(F)F", "bond_dissociation_enthalpy_kcal_per_mol": 93.5}
{"substituent": "dimethoxyphosphoryl", "molecule": "COP(=O)(CCC(F)(F)F)OC", "product": "[CH2]P(=O)(OC)OC + [CH2]C(F)(F)F", "bond_dissociation_enthalpy_kcal_per_mol": 93.3}
{"substituent": "phenyl", "molecule": "FC(F)(F)CCc1ccccc1", "product": "[CH2]C(F)(F)F + [CH2]c1ccccc1", "bond_dissociation_enthalpy_kcal_per_mol": 81.0}
{"substituent": "sulfooxy", "molecule": "O=S(=O)(O)OCCC(F)(F)F", "product": "[CH2]OS(=O)(=O)O + [CH2]C(F)(F)F", "bond_dissociation_enthalpy_kcal_per_mol": 93.2}

Proton affinity:

{"substituent": "4-pyridyl", "molecule": "CP(C)C(O)(C#N)Cc1ccncc1", "product": "CP(C)C(O)(C#[NH+])Cc1ccncc1", "proton_affinity_kcal_per_mol": 192.0}
{"substituent": "4-chlorophenyl", "molecule": "CP(C)C(O)(C#N)Cc1ccc(Cl)cc1", "product": "CP(C)C(O)(C#[NH+])Cc1ccc(Cl)cc1", "proton_affinity_kcal_per_mol": 193.8}
{"substituent": "4-(trifluoromethyl)phenyl", "molecule": "CP(C)C(O)(C#N)Cc1ccc(C(F)(F)F)cc1", "product": "CP(C)C(O)(C#[NH+])Cc1ccc(C(F)(F)F)cc1", "proton_affinity_kcal_per_mol": 191.4}
{"substituent": "cyanomethyl", "molecule": "CP(C)C(O)(C#N)CCC#N", "product": "CP(C)C(O)(C#[NH+])CCC#N", "proton_affinity_kcal_per_mol": 192.6}
{"substituent": "dihydroxyboryl", "molecule": "CP(C)C(O)(C#N)CB(O)O", "product": "CP(C)C(O)(C#[NH+])CB(O)O", "proton_affinity_kcal_per_mol": 195.7}
{"substituent": "H", "molecule": "CP(C)C(C)(O)C#N", "product": "CP(C)C(C)(O)C#[NH+]", "proton_affinity_kcal_per_mol": 192.3}
{"substituent": "silyl", "molecule": "CP(C)C(O)(C#N)C[SiH3]", "product": "CP(C)C(O)(C#[NH+])C[SiH3]", "proton_affinity_kcal_per_mol": 193.5}
{"substituent": "carbamoyl", "molecule": "CP(C)C(O)(C#N)CC(N)=O", "product": "CP(C)C(O)(C#[NH+])CC(N)=O", "proton_affinity_kcal_per_mol": 198.4}